A distorted molecule, calculated positions (Å), relaxed positions (Å), forces (eV/Å, ±0.009) and work on the way back, half of force times distance (eV). Atoms in the order of the SMILES, hydrogens last

## CS(=O)(=O)CSSCc1ccc([N+](=O)[O-])cc1

atom	x (Å)	y (Å)	z (Å)	x0 (Å)	y0 (Å)	z0 (Å)	Fx (eV/Å)	Fy (eV/Å)	Fz (eV/Å)	work (eV)
C1	2.07	1.97	-0.94	2.13	1.93	-0.92	5.09	-1.99	0.30	0.20
S2	2.42	0.63	-2.07	2.39	0.62	-2.08	-1.58	1.17	3.56	0.00
O3	3.36	1.11	-2.95	3.40	1.02	-3.01	3.77	1.18	-3.04	0.11
O4	1.20	0.20	-2.57	1.11	0.19	-2.56	-3.40	-1.47	-1.44	0.15
C5	3.06	-0.65	-1.10	3.10	-0.69	-1.10	1.93	-0.45	0.87	0.05
S6	2.05	-1.19	0.34	2.10	-1.25	0.30	0.19	-0.01	-0.69	0.02
S7	0.98	-2.77	-0.38	0.99	-2.78	-0.42	0.08	-0.23	-0.10	0.00
C8	-0.56	-2.06	-1.06	-0.55	-2.02	-1.02	-0.01	1.67	0.59	0.05
C9	-1.17	-1.11	0.00	-1.19	-1.11	-0.01	-0.45	-2.19	-0.22	0.01
C10	-1.27	0.22	-0.22	-1.25	0.26	-0.26	2.13	1.99	-3.56	0.13
C11	-1.81	1.10	0.69	-1.81	1.12	0.68	-0.06	2.86	-0.77	0.03
C12	-2.28	0.60	1.85	-2.31	0.59	1.86	0.08	-2.05	1.49	0.02
N13	-2.81	1.45	2.88	-2.89	1.49	2.85	-1.25	0.22	-0.31	0.06
O14	-3.33	0.97	3.86	-3.34	0.99	3.87	0.33	-0.33	0.35	0.00
O15	-2.82	2.63	2.61	-2.89	2.69	2.60	0.26	1.40	0.15	0.03
C16	-2.24	-0.77	2.15	-2.27	-0.77	2.12	0.32	-0.99	-1.31	0.01
C17	-1.72	-1.66	1.19	-1.71	-1.62	1.18	0.52	1.47	-0.32	0.03
H18	1.74	2.76	-1.49	1.70	2.74	-1.50	-1.34	2.01	-1.35	0.01
H19	1.51	1.57	-0.17	1.44	1.59	-0.15	-1.80	-0.38	1.78	0.08
H20	3.12	2.21	-0.55	3.09	2.23	-0.51	-1.56	-0.09	-0.33	0.02
H21	3.32	-1.47	-1.78	3.28	-1.51	-1.79	-0.50	0.03	0.11	0.01
H22	4.08	-0.31	-0.75	4.05	-0.33	-0.71	-1.00	-0.18	0.12	0.02
H23	-0.29	-1.50	-2.00	-0.35	-1.50	-1.95	-0.43	-0.51	0.81	0.03
H24	-1.27	-2.86	-1.24	-1.18	-2.89	-1.22	0.36	-0.21	-0.13	0.02
H25	-0.76	0.65	-1.21	-0.85	0.65	-1.18	-1.41	-1.00	2.24	0.10
H26	-1.86	2.22	0.48	-1.87	2.19	0.51	0.10	-1.82	0.37	0.03
H27	-2.64	-1.16	3.06	-2.68	-1.15	3.05	-0.13	0.12	0.41	0.00
H28	-1.62	-2.72	1.33	-1.65	-2.68	1.38	-0.25	-0.22	0.42	0.01

Sum of the work: 1.23 eV. Energy above the relaxed shape: 1.26 eV